# Electron affinities of radicals, computed (gas phase, 298.15 K, ±0.7 kcal/mol)

radical                               anion                                  electron affinity (kcal/mol)
CN(C)C1(CSc2ccncn2)[C](C(N)=O)CCC1F   CN(C)C1(CSc2ccncn2)[C-](C(N)=O)CCC1F   45.8
CN(C)C1(CSc2ccncn2)C(F)CCC1C([NH])=O  CN(C)C1(CSc2ccncn2)C(F)CCC1C([NH-])=O  75.6
[O]C(=O)c1cc(Br)on1                   O=C([O-])c1cc(Br)on1                   95.4